Reaction enthalpies from bond strengths, computed (isolated molecules, 298.15 K, bond dissociation enthalpies in kcal/mol, ±0.5 kcal/mol):

C=CC(OC)OC(C)=O + F → CF + C=CC(O)OC(C)=O
Broken: C-O in C=CC(OC)OC(C)=O 84.3, F-H in F 136.3
Formed: C-F in CF 110.3, O-H in C=CC(O)OC(C)=O 109.0
ΔH = 220.6 - 219.3 = 1.3 kcal/mol